Computed reaction thermochemistry (isolated molecules, 298.15 K, machine-learned potential, ±3 kJ/mol)

reaction: type, heat of reaction (kJ/mol)
CCc1ccc(C(C)C)o1 + chlorine (ClCl) = CCc1cc(Cl)c(C(C)C)o1 + hydrogen chloride (Cl): chlorination of the aromatic ring, -114
CCc1ccc(C(C)C)o1 + chlorine (ClCl) = CCc1oc(C(C)C)cc1Cl + hydrogen chloride (Cl): chlorination of the aromatic ring, -114
CCc1ccc(C(C)C)o1 + chlorine (ClCl) = CCc1ccc(C(C)CCl)o1 + hydrogen chloride (Cl): chlorination of a saturated carbon, -119
CCc1ccc(C(C)C)o1 + chlorine (ClCl) = CC(C)c1ccc(CCCl)o1 + hydrogen chloride (Cl): chlorination of a saturated carbon, -120
CSc1cc2ccc(CO)cc2o1 + chlorine (ClCl) = CSc1cc2c(Cl)cc(CO)cc2o1 + hydrogen chloride (Cl): chlorination of the aromatic ring, -123
CSc1cc2ccc(CO)cc2o1 + hydrogen peroxide (OO) = CS(=O)c1cc2ccc(CO)cc2o1 + water (O): oxidation of the sulfur atom with hydrogen peroxide, -197
CSc1cc2ccc(CO)cc2o1 = CSc1cc2ccc(C=O)cc2o1 + hydrogen ([H][H]): loss of hydrogen from the alcohol, 55
CSc1cc2ccc(CO)cc2o1 + nitric acid (O[N+](=O)[O-]) = CSc1cc2cc([N+](=O)[O-])c(CO)cc2o1 + water (O): nitration of the aromatic ring with nitric acid, -125
CC(=O)c1ccc2c(C(=O)O)c[nH]c2c1 + chlorine (ClCl) = CC(=O)c1cc(Cl)c2c(C(=O)O)c[nH]c2c1 + hydrogen chloride (Cl): chlorination of the aromatic ring, -98
CC(=O)c1ccc2c(C(=O)O)c[nH]c2c1 + methanol (CO) = COC(C)(O)c1ccc2c(C(=O)O)c[nH]c2c1: addition of methanol to the carbonyl group, -26
CC(=O)c1ccc2c(C(=O)O)c[nH]c2c1 + nitric acid (O[N+](=O)[O-]) = CC(=O)c1ccc2c(C(=O)O)c[nH]c2c1[N+](=O)[O-] + water (O): nitration of the aromatic ring with nitric acid, -109
CC(=O)c1ccc2c(C(=O)O)c[nH]c2c1 + hydroxylamine (NO) = CC(=NO)c1ccc2c(C(=O)O)c[nH]c2c1 + water (O): oxime formation, -38
CC1C(=O)NC(=O)C1S + chlorine (ClCl) = O=C1NC(=O)C(CCl)C1S + hydrogen chloride (Cl): chlorination of a saturated carbon, -115
CC1C(=O)NC(=O)C1S + chlorine (ClCl) = CC1(Cl)C(=O)NC(=O)C1S + hydrogen chloride (Cl): chlorination of a saturated carbon, -111
NCN1C=CNC=C1 + hydrogen chloride (Cl) = NCN1C=CNCC1Cl: addition of hydrogen chloride to the C=C bond, -73
NCN1C=CNC=C1 + water (O) = NCN1C=CNCC1O: addition of water to the C=C bond, -56
NCN1C=CNC=C1 + hydrogen chloride (Cl) = NCN1C=CNC(Cl)C1: addition of hydrogen chloride to the C=C bond, -64
NCN1C=CNC=C1 + hydrogen bromide (Br) = NCN1C=CNCC1Br: addition of hydrogen bromide to the C=C bond, -85
Clc1ccnc(Cc2ccccc2)n1 + methane (C) = toluene (Cc1ccccc1) + Cc1nccc(Cl)n1: exchange of groups with methane, 10
Clc1ccnc(Cc2ccccc2)n1 + chlorine (ClCl) = Clc1ccnc(Cc2ccccc2Cl)n1 + hydrogen chloride (Cl): chlorination of the aromatic ring, -121
Clc1ccnc(Cc2ccccc2)n1 + nitric acid (O[N+](=O)[O-]) = O=[N+]([O-])c1cnc(Cc2ccccc2)nc1Cl + water (O): nitration of the aromatic ring with nitric acid, -86
Clc1ccnc(Cc2ccccc2)n1 + chlorine (ClCl) = Clc1ccnc(C(Cl)c2ccccc2)n1 + hydrogen chloride (Cl): chlorination of a saturated carbon, -110
CC(C)(C)c1cncc(C#N)c1 + nitric acid (O[N+](=O)[O-]) = CC(C)(C)c1cncc(C#N)c1[N+](=O)[O-] + water (O): nitration of the aromatic ring with nitric acid, -75
CC(C)(C)c1cncc(C#N)c1 + chlorine (ClCl) = CC(C)(C)c1cc(C#N)cnc1Cl + hydrogen chloride (Cl): chlorination of the aromatic ring, -112
CC(C)(C)c1cncc(C#N)c1 + chlorine (ClCl) = CC(C)(C)c1cnc(Cl)c(C#N)c1 + hydrogen chloride (Cl): chlorination of the aromatic ring, -121
CC(C)(C)c1cncc(C#N)c1 + methane (C) = isobutane (CC(C)C) + Cc1cncc(C#N)c1: exchange of groups with methane, 14
COC(=O)CC(=O)CC(=O)O + hydrogen cyanide (C#N) = COC(=O)CC(O)(C#N)CC(=O)O: addition of hydrogen cyanide to the carbonyl group, -54
COC(=O)CC(=O)CC(=O)O + chlorine (ClCl) = COC(=O)C(Cl)C(=O)CC(=O)O + hydrogen chloride (Cl): chlorination of a saturated carbon, -93
COC(=O)CC(=O)CC(=O)O + hydroxylamine (NO) = COC(=O)CC(CC(=O)O)=NO + water (O): oxime formation, -49
COC(=O)CC(=O)CC(=O)O + water (O) = methanol (CO) + O=C(O)CC(=O)CC(=O)O: hydrolysis of the C(=O)-O bond, 22
Brc1cccc(-c2ccccc2)n1 + chlorine (ClCl) = Clc1ccc(-c2ccccc2)nc1Br + hydrogen chloride (Cl): chlorination of the aromatic ring, -111
Brc1cccc(-c2ccccc2)n1 + chlorine (ClCl) = Clc1ccc(-c2cccc(Br)n2)cc1 + hydrogen chloride (Cl): chlorination of the aromatic ring, -123
Brc1cccc(-c2ccccc2)n1 + hydrogen chloride (Cl) = Clc1cccc(-c2ccccc2)n1 + hydrogen bromide (Br): exchange of bromine for chlorine, 2
Brc1cccc(-c2ccccc2)n1 + nitric acid (O[N+](=O)[O-]) = O=[N+]([O-])c1ccc(-c2ccccc2)nc1Br + water (O): nitration of the aromatic ring with nitric acid, -92
CS(=O)(=O)CNC(=O)OCS(C)(=O)=O + water (O) = CS(=O)(=O)CN + CS(=O)(=O)COC(=O)O: hydrolysis of the C(=O)-N bond, 43
CS(=O)(=O)CNC(=O)OCS(C)(=O)=O + chlorine (ClCl) = CS(=O)(=O)COC(=O)NC(Cl)S(C)(=O)=O + hydrogen chloride (Cl): chlorination of a saturated carbon, -99
CS(=O)(=O)CNC(=O)OCS(C)(=O)=O + chlorine (ClCl) = CS(=O)(=O)CNC(=O)OC(Cl)S(C)(=O)=O + hydrogen chloride (Cl): chlorination of a saturated carbon, -99
CS(=O)(=O)CNC(=O)OCS(C)(=O)=O + water (O) = CS(=O)(=O)CNC(=O)O + CS(=O)(=O)CO: hydrolysis of the C(=O)-O bond, 4
CC(=O)NN1CCC(c2ccccc2)CC1=O + nitric acid (O[N+](=O)[O-]) = CC(=O)NN1CCC(c2cccc([N+](=O)[O-])c2)CC1=O + water (O): nitration of the aromatic ring with nitric acid, -132
CC(=O)NN1CCC(c2ccccc2)CC1=O + chlorine (ClCl) = CC(=O)NN1CCC(c2ccc(Cl)cc2)CC1=O + hydrogen chloride (Cl): chlorination of the aromatic ring, -123
CC(=O)NN1CCC(c2ccccc2)CC1=O + methane (C) = ethane (CC) + O=CNN1CCC(c2ccccc2)CC1=O: exchange of groups with methane, 40
CC(=O)NN1CCC(c2ccccc2)CC1=O + chlorine (ClCl) = CC(=O)NN1CCC(Cl)(c2ccccc2)CC1=O + hydrogen chloride (Cl): chlorination of a saturated carbon, -129
C=C(C=COC(F)(F)F)c1ccc(C)cc1 + hydrogen chloride (Cl) = Cc1ccc(C(C)(Cl)C=COC(F)(F)F)cc1: addition of hydrogen chloride to the C=C bond, -44
C=C(C=COC(F)(F)F)c1ccc(C)cc1 + methane (C) = C=Cc1ccc(C)cc1 + CC=COC(F)(F)F: exchange of groups with methane, 25
C=C(C=COC(F)(F)F)c1ccc(C)cc1 + bromine (BrBr) = C=C(c1ccc(C)cc1)C(Br)C(Br)OC(F)(F)F: addition of bromine to the C=C bond, -89
C=C(C=COC(F)(F)F)c1ccc(C)cc1 + bromine (BrBr) = Cc1ccc(C(Br)(C=COC(F)(F)F)CBr)cc1: addition of bromine to the C=C bond, -90